**Conformers, computed (isolated molecules, atoms numbered as in the SMILES, hydrogens last, from a machine-learned potential, ±0.1 kcal/mol)**

**C/C(=N\O)Oc1ccccc1**

conformer	shape	relative energy (kcal/mol)
1	C2-N3-O4-H15 180°; C1-C2-O5-C6 -180°; C2-O5-C6-C7 -91°	0.00
2	C2-N3-O4-H15 179°; C1-C2-O5-C6 177°; C2-O5-C6-C7 -86°	0.03
3	C2-N3-O4-H15 179°; C1-C2-O5-C6 61°; C2-O5-C6-C7 26°	1.47
4	C2-N3-O4-H15 180°; C1-C2-O5-C6 -180°; C2-O5-C6-C7 172°	1.55

**OCc1ccc(C2CC2)s1**

conformer	shape	relative energy (kcal/mol)
1	H11-O1-C2-C3 -50°; O1-C2-C3-C4 121°; C5-C6-C7-C8 -98°	0.00
2	H11-O1-C2-C3 176°; O1-C2-C3-C4 -7°; C5-C6-C7-C8 -31°	2.14

**CN(C)COC(=O)/C=C/[SiH3]**

conformer	shape	relative energy (kcal/mol)
1	C1-N2-C4-O5 68°; N2-C4-O5-C6 -99°; C4-O5-C6-O7 -2°; O5-C6-C8-C9 -179°	0.00
2	C1-N2-C4-O5 65°; N2-C4-O5-C6 -177°; C4-O5-C6-O7 0°; O5-C6-C8-C9 -179°	0.38
3	C1-N2-C4-O5 -66°; N2-C4-O5-C6 145°; C4-O5-C6-O7 3°; O5-C6-C8-C9 178°	0.80
4	C1-N2-C4-O5 -65°; N2-C4-O5-C6 180°; C4-O5-C6-O7 0°; O5-C6-C8-C9 1°	0.88

**CN(C)COC(=O)/C=C\[SiH3]**

conformer	shape	relative energy (kcal/mol)
1	C1-N2-C4-O5 65°; N2-C4-O5-C6 -180°; C4-O5-C6-O7 0°; O5-C6-C8-C9 180°	0.00
2	C1-N2-C4-O5 66°; N2-C4-O5-C6 -167°; C4-O5-C6-O7 -1°; O5-C6-C8-C9 8°	1.57
3	C1-N2-C4-O5 -67°; N2-C4-O5-C6 180°; C4-O5-C6-O7 0°; O5-C6-C8-C9 0°	1.58
4	C1-N2-C4-O5 -69°; N2-C4-O5-C6 -180°; C4-O5-C6-O7 2°; O5-C6-C8-C9 178°	3.15

**COC(=O)c1cc(O)nc(F)n1**

conformer	shape	relative energy (kcal/mol)
1	C1-O2-C3-O4 0°; O2-C3-C5-C6 -180°; C6-C7-O8-H17 -180°	0.00
2	C1-O2-C3-O4 0°; O2-C3-C5-C6 0°; C6-C7-O8-H17 180°	1.21
3	C1-O2-C3-O4 0°; O2-C3-C5-C6 180°; C6-C7-O8-H17 0°	4.12
4	C1-O2-C3-O4 0°; O2-C3-C5-C6 0°; C6-C7-O8-H17 1°	5.74

**C=C[C@H](Cl)CCc1ccco1**

conformer	shape	relative energy (kcal/mol)
1	C1-C2-C3-Cl4 -119°; C2-C3-C5-C6 -178°; C3-C5-C6-C7 58°; C5-C6-C7-C8 -114°	0.00
2	C1-C2-C3-Cl4 -118°; C2-C3-C5-C6 -63°; C3-C5-C6-C7 -60°; C5-C6-C7-C8 120°	0.35
3	C1-C2-C3-Cl4 4°; C2-C3-C5-C6 -172°; C3-C5-C6-C7 60°; C5-C6-C7-C8 -114°	0.63
4	C1-C2-C3-Cl4 -119°; C2-C3-C5-C6 -177°; C3-C5-C6-C7 175°; C5-C6-C7-C8 115°	0.98
5	C1-C2-C3-Cl4 -125°; C2-C3-C5-C6 -67°; C3-C5-C6-C7 -68°; C5-C6-C7-C8 -99°	1.12